Geometry (computed, isolated molecules, Å, at the energy minimum)

19
C5H11O2P
H -0.255 -0.674 1.738
H 2.138 -0.619 0.560
C 0.293 -1.717 -0.031
H -0.812 3.155 0.572
H -0.881 2.112 1.992
O 1.567 -0.012 1.057
C -0.406 2.249 1.021
C 0.263 -0.452 0.797
H 1.320 1.389 -1.143
C -1.001 -2.420 -0.319
H -1.671 -2.384 0.537
H 0.301 0.373 -2.187
H -1.504 -1.910 -1.142
O 1.360 -2.110 -0.459
H -0.798 -3.448 -0.607
H 0.669 2.354 1.154
H -0.078 2.083 -1.994
P -0.808 0.830 -0.066
C 0.301 1.201 -1.479
SMILES: CC(=O)[C@@H](O)P(C)C